Electron affinities of radicals, calculated (gas phase, 298.15 K, ±0.6 kcal/mol)

| radical | anion | electron affinity (kcal/mol) |
| --- | --- | --- |
| CO[CH]C(=O)c1cccc(C2CC2)c1 | CO[CH-]C(=O)c1cccc(C2CC2)c1 | 39.8 |
| CO[CH]C(=O)c1cccc(-c2ccccc2)c1 | CO[CH-]C(=O)c1cccc(-c2ccccc2)c1 | 41.7 |
| CO[CH]C(=O)c1cccc(C(=O)OC)c1 | CO[CH-]C(=O)c1cccc(C(=O)OC)c1 | 44.3 |
| CO[CH]C(=O)c1cccc(C(=O)O)c1 | CO[CH-]C(=O)c1cccc(C(=O)O)c1 | 45.3 |
| CO[CH]C(=O)c1cccc(C(F)(F)F)c1 | CO[CH-]C(=O)c1cccc(C(F)(F)F)c1 | 46.4 |
| CO[CH]C(=O)c1cccc(C(C)=O)c1 | CO[CH-]C(=O)c1cccc(C(C)=O)c1 | 46.5 |
| CO[CH]C(=O)c1cccc(C#N)c1 | CO[CH-]C(=O)c1cccc(C#N)c1 | 49.1 |
| [CH2]C(=O)c1cccc(C(=O)COC)c1 | [CH2-]C(=O)c1cccc(C(=O)COC)c1 | 55.0 |
| COCC(=O)c1cccc(C([O])=O)c1 | COCC(=O)c1cccc(C(=O)[O-])c1 | 90.8 |